Effects of one substituent, calculated (isolated molecules, 298.15 K, from a machine-learned potential, ±1.9 kJ/mol)

Bond dissociation enthalpy:

| substituent | molecule | product | bond dissociation enthalpy (kJ/mol) |
| --- | --- | --- | --- |
| dimethylamino | CN(C)CC(C)(C)N | CN(C)[CH]C(C)(C)N + [H] | 388.9 |
| cyano | CC(C)(N)CC#N | CC(C)(N)[CH]C#N + [H] | 393.1 |
| isopropyl | CC(C)CC(C)(C)N | CC(C)[CH]C(C)(C)N + [H] | 409.9 |
| hydroxy | CC(C)(N)CO | CC(C)(N)[CH]O + [H] | 394.6 |
| benzyl | CC(C)(N)CCc1ccccc1 | CC(C)(N)[CH]Cc1ccccc1 + [H] | 418.8 |
| carbamoyl | CC(C)(N)CC(N)=O | CC(C)(N)[CH]C(N)=O + [H] | 403.8 |
| phenyl | CC(C)(N)Cc1ccccc1 | CC(C)(N)[CH]c1ccccc1 + [H] | 381.4 |
| vinyl | C=CCC(C)(C)N | C=C[CH]C(C)(C)N + [H] | 369.2 |

Proton affinity:

| substituent | molecule | product | proton affinity (kJ/mol) |
| --- | --- | --- | --- |
| H | 3-aminopyridine (Nc1cccnc1) | Nc1ccc[nH+]c1 | 955.0 |
| mercapto | Nc1cncc(S)c1 | Nc1c[nH+]cc(S)c1 | 947.6 |
| nitro | Nc1cncc([N+](=O)[O-])c1 | Nc1c[nH+]cc([N+](=O)[O-])c1 | 900.4 |
| acetoxy | CC(=O)Oc1cncc(N)c1 | CC(=O)Oc1c[nH+]cc(N)c1 | 955.0 |
| methylsulfonyl | CS(=O)(=O)c1cncc(N)c1 | CS(=O)(=O)c1c[nH+]cc(N)c1 | 919.9 |
| cyano | N#Cc1cncc(N)c1 | N#Cc1c[nH+]cc(N)c1 | 902.0 |
| acetyl | CC(=O)c1cncc(N)c1 | CC(=O)c1c[nH+]cc(N)c1 | 939.9 |
| carbamoyl | NC(=O)c1cncc(N)c1 | NC(=O)c1c[nH+]cc(N)c1 | 940.0 |

| substituent | molecule | product | proton affinity (kJ/mol) |
| --- | --- | --- | --- |
| ethynyl | C#CCC(C)(O)C#N | C#CCC(C)([OH2+])C#N | 744.9 |
| phenyl | CC(O)(C#N)Cc1ccccc1 | CC([OH2+])(C#N)Cc1ccccc1 | 771.3 |
| H | CC(C)(O)C#N | CC(C)([OH2+])C#N | 731.9 |
| isopropyl | CC(C)CC(C)(O)C#N | CC(C)CC(C)([OH2+])C#N | 763.1 |
| phenoxy | CC(O)(C#N)COc1ccccc1 | CC([OH2+])(C#N)COc1ccccc1 | 764.3 |
| chloro | CC(O)(C#N)CCl | CC([OH2+])(C#N)CCl | 724.4 |